## Isomers (computed, isolated molecules, 298.15 K)

### C14H24N6O2S2 (±0.3 kcal/mol)

{"isomer": "CC(=O)N[C@@H]1S[C@H]([C@@H](NC2CCCCC2)Oc2nnns2)[C@@H]1CN", "relative_enthalpy_kcal_per_mol": 1.9}
{"isomer": "CC(=O)N[C@@H]1S[C@@H]([C@@H](NC2CCCCC2)Oc2nnns2)[C@H]1CN", "relative_enthalpy_kcal_per_mol": 1.7}
{"isomer": "CC(=O)N[C@@H]1S[C@@H]([C@@H](NC2CCCCC2)Oc2nnns2)[C@@H]1CN", "relative_enthalpy_kcal_per_mol": 0.8}
{"isomer": "CC(=O)N[C@@H]1S[C@@H]([C@H](NC2CCCCC2)Oc2nnns2)[C@H]1CN", "relative_enthalpy_kcal_per_mol": 0.0}

### C20H19NOS (±1 kcal/mol)

{"isomer": "C#Cc1cc(C)c2c(C#C[C@@H]3CC[C@@H]4CSCN[C@H]43)coc2c1", "relative_enthalpy_kcal_per_mol": 88.5}
{"isomer": "O=C(Nc1ccccc1)c1cscc1CCCc1ccccc1", "relative_enthalpy_kcal_per_mol": 0.0}

### C6H14N4O2 (±0.2 kcal/mol)

{"isomer": "CO[C@@H]1CCN(/C(=N\\O)NN)C1", "relative_enthalpy_kcal_per_mol": 1.4}
{"isomer": "CO[C@@H]1CCN(/C(=N/O)NN)C1", "relative_enthalpy_kcal_per_mol": 0.0}

### C8H10O3 (±0.5 kcal/mol)

{"isomer": "C#CC(=O)/C=C/[C@@H](O)CCO", "relative_enthalpy_kcal_per_mol": 48.1}
{"isomer": "CC#CCC(=O)C[C@@H](O)C=O", "relative_enthalpy_kcal_per_mol": 30.4}
{"isomer": "C#CCC(=O)C[C@@H](O)C(C)=O", "relative_enthalpy_kcal_per_mol": 27.1}
{"isomer": "O=C[C@@H](O)/C=C\\C(=O)C1CC1", "relative_enthalpy_kcal_per_mol": 25.3}
{"isomer": "C=C[C@@H](O)/C=C/C(=O)C(C)=O", "relative_enthalpy_kcal_per_mol": 21.1}
{"isomer": "CC(=O)C[C@@H](O)c1ccco1", "relative_enthalpy_kcal_per_mol": 0.0}

### C8H12FN (±0.2 kcal/mol)

{"isomer": "C=CC(C=C)N/C=C\\CF", "relative_enthalpy_kcal_per_mol": 0.3}
{"isomer": "C=CC(C=C)N/C=C/CF", "relative_enthalpy_kcal_per_mol": 0.0}

### C8H14O3 (±0.2 kcal/mol)

{"isomer": "COC[C@@H]1CC[C@@H]1OC(C)=O", "relative_enthalpy_kcal_per_mol": 0.9}
{"isomer": "COC[C@@H]1CC[C@H]1OC(C)=O", "relative_enthalpy_kcal_per_mol": 0.0}